Reaction enthalpies from bond strengths (computed, isolated molecules, 298.15 K, bond dissociation enthalpies in kJ/mol, ±1.8 kJ/mol)

Sc1csc(Br)n1 + [H][H] -> S + Brc1nccs1; broken S-C in Sc1csc(Br)n1 374.5, H-H in [H][H] 435.4; formed S-H in S 380.5, C-H in Brc1nccs1 480.4; ΔH 809.9 - 860.9 = -51.0 kJ/mol